Isomers, calculated (isolated molecules, 298.15 K, ±2 kJ/mol)

C9H13NO3S

isomer: relative enthalpy (kJ/mol)
- COS(=O)(=O)c1cccc(N(C)C)c1: 0.0
- CO/C(C[S@](C)=O)=N/Cc1ccco1: 118.7

C8H10O

- CC(=O)C=C=CC1CC1: 226.5
- C=C(C)/C=C/C(=C)C=O: 145.4
- CC#C[C@H]1C[C@@H]1[C@@H]1CO1: 344.6
- C=COC/C=C\C#CC: 293.1
- C=CC(=C=O)CC1CC1: 211.2
- C=C/C=C(/C=O)CC=C: 163.8
- COc1ccc(C)cc1: 27.6
- CC#C[C@H]1C=C(CO)C1: 309.6
- C=C(C)[C@H]1O[C@@H]1C#CC: 309.0
- C#CC[C@H]1O[C@H]1C(=C)C: 316.0
- Cc1ccc(CO)cc1: 0.0
- CC(=O)CC1C=CC=C1: 81.5